Reaction enthalpies from bond strengths, calculated (isolated molecules, 298.15 K, bond dissociation enthalpies in kJ/mol, machine-learned potential, ±2 kJ/mol)

C#CCC(O)Cl + [H][H] (hydrogen) -> C#CCCCl + O (water): ΔH -66.3 kJ/mol
  broken: C-O in C#CCC(O)Cl 407.1, H-H in [H][H] (hydrogen) 435.4
  formed: C-H in C#CCCCl 412.4, O-H in O (water) 496.4

CC(C)(C)C1CC(C(F)(F)F)CO1 + O (water) -> OC(F)(F)F + CC(C)(C)C1CCCO1: ΔH 19.5 kJ/mol
  broken: C-C in CC(C)(C)C1CC(C(F)(F)F)CO1 412.5, O-H in O (water) 496.4
  formed: C-O in OC(F)(F)F 479.6, C-H in CC(C)(C)C1CCCO1 409.8